Calculated positions (Å), relaxed molecules. Atoms in the order of the SMILES, hydrogens last

CC(=O)N[C@@H](O)[C@@H](O)CCC#N

24
CC(=O)N[C@@H](O)[C@@H](O)CCC#N
C 1.20 0.29 -3.25
C 0.36 0.00 -2.04
O -0.01 -1.14 -1.79
N 0.07 1.07 -1.25
C -0.96 1.10 -0.21
O -2.24 1.06 -0.75
C -0.82 0.01 0.87
O -1.45 -1.19 0.46
C 0.62 -0.21 1.31
C 0.69 -1.15 2.52
C 0.08 -0.54 3.71
N -0.41 -0.02 4.62
H 1.99 -0.45 -3.32
H 0.56 0.18 -4.13
H 1.63 1.29 -3.25
H 0.33 1.97 -1.62
H -0.83 2.07 0.27
H -2.55 0.15 -0.64
H -1.41 0.37 1.72
H -0.98 -1.46 -0.35
H 1.08 0.74 1.55
H 1.18 -0.67 0.50
H 0.17 -2.07 2.30
H 1.72 -1.39 2.76

Bonds of each atom but hydrogen, with their lengths:
C1: C2 1.50, H13 1.08, H14 1.09, H15 1.09
C2: C1 1.50, O3 1.22, N4 1.36
O3: C2 1.22
N4: C2 1.36, C5 1.46, H16 1.01
C5: N4 1.46, O6 1.39, C7 1.54, H17 1.09
O6: C5 1.39, H18 0.97
C7: C5 1.54, O8 1.42, C9 1.52, H19 1.10
O8: C7 1.42, H20 0.97
C9: C7 1.52, C10 1.53, H21 1.08, H22 1.09
C10: C9 1.53, C11 1.47, H23 1.08, H24 1.08
C11: C10 1.47, N12 1.16
N12: C11 1.16

Angles: C1–C2–O3 121°, C1–C2–N4 116°, O3–C2–N4 123°, C2–N4–C5 125°, N4–C5–O6 112°, N4–C5–C7 115°, O6–C5–C7 110°, C5–C7–O8 111°, C5–C7–C9 113°, O8–C7–C9 112°, C7–C9–C10 111°, C9–C10–C11 111°, C10–C11–N12 178°

C5 [C@@H]: H17, O6, C7 clockwise seen from N4
C7 [C@@H]: H19, O8, C9 clockwise seen from C5

N/C=N\C[C@@H]1CO1

15
N/C=N\C[C@@H]1CO1
N 0.40 -0.37 -2.00
C -0.03 -1.51 -1.38
N -0.66 -1.62 -0.27
C -0.96 -0.38 0.43
C 0.21 0.19 1.17
C 0.26 1.61 1.50
O 1.06 1.08 0.43
H 1.02 -0.50 -2.78
H 0.62 0.43 -1.42
H 0.14 -2.42 -1.95
H -1.36 0.39 -0.24
H -1.74 -0.61 1.17
H 0.76 -0.50 1.80
H 0.83 1.95 2.36
H -0.55 2.26 1.18

Bonds of each atom but hydrogen, with their lengths:
N1: C2 1.37, H8 1.00, H9 1.01
C2: N1 1.37, N3 1.28, H10 1.09
N3: C2 1.28, C4 1.46
C4: N3 1.46, C5 1.50, H11 1.10, H12 1.10
C5: C4 1.50, C6 1.46, O7 1.44, H13 1.08
C6: C5 1.46, O7 1.44, H14 1.09, H15 1.09
O7: C5 1.44, C6 1.44

Angles: N1–C2–N3 128°, C2–N3–C4 116°, N3–C4–C5 114°, C4–C5–C6 121°, C4–C5–O7 116°, C6–C5–O7 60°, C5–C6–O7 59°, C5–O7–C6 61°

C2=N3 Z: N1 and C4 on the same side

C=CCCC(=O)C(=O)CCc1ccccc1

32
C=CCCC(=O)C(=O)CCc1ccccc1
C 0.17 -2.05 -0.64
C -1.06 -2.44 -0.29
C -1.74 -2.02 0.97
C -3.02 -1.21 0.68
C -2.74 -0.07 -0.25
O -3.30 0.09 -1.32
C -1.70 0.96 0.20
O -1.51 1.13 1.38
C -1.03 1.76 -0.88
C 0.22 2.49 -0.39
C 1.36 1.54 -0.12
C 2.13 1.05 -1.17
C 3.16 0.15 -0.94
C 3.44 -0.28 0.36
C 2.68 0.21 1.41
C 1.65 1.11 1.18
H 0.61 -2.37 -1.58
H 0.76 -1.40 -0.01
H -1.62 -3.08 -0.96
H -1.06 -1.42 1.57
H -2.02 -2.89 1.56
H -3.41 -0.81 1.62
H -3.78 -1.83 0.22
H -1.77 2.46 -1.27
H -0.80 1.09 -1.71
H -0.02 3.05 0.51
H 0.53 3.21 -1.15
H 1.92 1.38 -2.18
H 3.75 -0.22 -1.77
H 4.24 -0.98 0.54
H 2.89 -0.11 2.43
H 1.05 1.49 2.00

Bonds of each atom but hydrogen, with their lengths:
C1: C2 1.34, H17 1.09, H18 1.08
C2: C1 1.34, C3 1.49, H19 1.08
C3: C2 1.49, C4 1.54, H20 1.09, H21 1.09
C4: C3 1.54, C5 1.50, H22 1.09, H23 1.08
C5: C4 1.50, O6 1.22, C7 1.53
O6: C5 1.22
C7: C5 1.53, O8 1.21, C9 1.50
O8: C7 1.21
C9: C7 1.50, C10 1.53, H24 1.09, H25 1.09
C10: C9 1.53, C11 1.51, H26 1.09, H27 1.09
C11: C10 1.51, C12 1.39, C16 1.40
C12: C11 1.39, C13 1.39, H28 1.08
C13: C12 1.39, C14 1.40, H29 1.08
C14: C13 1.40, C15 1.39, H30 1.08
C15: C14 1.39, C16 1.39, H31 1.09
C16: C11 1.40, C15 1.39, H32 1.08

Angles: C1–C2–C3 124°, C2–C3–C4 112°, C3–C4–C5 111°, C4–C5–O6 124°, C4–C5–C7 117°, O6–C5–C7 119°, C5–C7–O8 119°, C5–C7–C9 117°, O8–C7–C9 124°, C7–C9–C10 113°, C9–C10–C11 112°, C10–C11–C12 120°, C10–C11–C16 121°, C12–C11–C16 119°, C11–C12–C13 121°, C12–C13–C14 120°, C13–C14–C15 119°, C14–C15–C16 121°, C11–C16–C15 120°